# Bond dissociation enthalpies of C[Si](C)(C)N1CC1c1ccc(N)cc1, calculated (gas phase, 298.15 K, ±0.03 eV)

bond	radicals formed	bond dissociation enthalpy (eV)
C-Si	[CH3] + C[Si](C)N1CC1c1ccc(N)cc1	3.993
N-Si	C[Si](C)C + Nc1ccc(C2C[N]2)cc1	4.301
C-C	C[Si](C)(C)N1[CH]C1 + Nc1cc[c]cc1	4.725
C-N	C[Si](C)(C)N1CC1c1cc[c]cc1 + [NH2]	4.505
C-H	[CH2][Si](C)(C)N1CC1c1ccc(N)cc1 + [H]	4.379
C-H	C[Si](C)(C)N1[CH]C1c1ccc(N)cc1 + [H]	4.416
C-H	C[Si](C)(C)N1C[C]1c1ccc(N)cc1 + [H]	4.100
C-H	C[Si](C)(C)N1CC1c1[c]cc(N)cc1 + [H]	4.880
C-H	C[Si](C)(C)N1CC1c1c[c]c(N)cc1 + [H]	4.895
N-H	C[Si](C)(C)N1CC1c1ccc([NH])cc1 + [H]	3.883